Geometry (computed, gas phase, Å, at the energy minimum)

51
C18H27ClN2O2S
C 0.414 2.169 -0.033
O -3.442 3.395 0.551
C 4.230 -0.043 1.716
H 4.225 0.087 2.789
C -5.139 0.968 0.315
H 1.226 2.838 1.715
H -1.969 -2.932 0.339
H 1.298 -3.201 -1.921
N -3.836 1.167 -0.308
C 4.772 0.759 -0.485
H 0.611 3.134 -0.498
H -0.972 -2.050 -1.587
S 0.876 0.826 -1.191
H 1.686 -1.499 -2.041
H 1.975 1.498 1.107
H -5.174 1.354 1.342
C -3.027 -1.062 0.299
C -0.689 -1.539 -0.665
C 4.250 -0.405 -1.035
H -2.753 2.655 -1.250
H 3.044 -3.431 -0.110
H 1.105 -1.368 0.506
C 3.073 -2.620 -0.842
C -2.822 0.462 0.480
H -5.394 -0.089 0.332
H -5.894 1.485 -0.273
H -3.460 -1.208 -0.691
C 3.709 -1.208 1.158
H -0.811 0.322 1.071
H 5.190 1.518 -1.131
C -0.723 -0.011 -0.987
H -2.956 0.715 1.544
H 3.688 -2.962 -1.675
N 1.086 1.966 1.223
H 5.171 1.849 1.325
H 4.256 -0.541 -2.109
H -2.516 3.318 0.797
H -3.745 -1.428 1.031
C 3.706 -1.402 -0.223
C -3.609 2.562 -0.589
C -1.341 0.731 0.203
H 0.502 -3.004 0.326
H -4.498 2.927 -1.101
C 0.672 -2.067 -0.214
C -1.739 -1.869 0.413
C 4.760 0.946 0.894
H -1.294 -1.725 1.402
Cl -1.691 0.234 -2.492
H 3.299 -1.974 1.803
O -0.984 2.096 0.115
C 1.653 -2.341 -1.347
SMILES: CN(CO)[C@H]1CC[C@H](CCCc2ccccc2)[C@]2(Cl)S[C@H](N)O[C@@H]12

51
C18H27ClN2O2S
C 5.043 -3.251 0.570
H -0.934 -1.979 0.295
H -4.654 1.142 -0.405
C 1.979 -0.144 -1.997
H -3.367 -1.638 0.363
C -0.249 0.706 0.109
H 4.141 -4.961 -0.362
H -3.267 -0.404 -0.879
C -2.735 -0.842 -0.029
H 4.750 -0.064 -0.543
C 4.277 -3.889 -0.398
S 0.619 2.228 -0.335
H -4.080 2.582 0.465
H 0.232 3.506 1.708
H -5.572 1.782 0.954
H 1.572 0.489 -2.790
C -0.400 -0.349 -0.991
H 1.283 -1.615 -0.593
H 2.809 -1.612 -3.344
O -3.557 2.461 3.147
C -1.624 1.267 0.496
C 3.682 -3.149 -1.416
C -3.976 1.138 2.865
H 0.605 -1.773 -2.198
C -0.375 3.208 0.857
H 5.507 -3.823 1.361
C 5.212 -1.871 0.512
C 4.615 -1.137 -0.505
H -5.025 1.111 3.158
O -1.375 2.333 1.386
H -2.057 1.653 -0.437
C 0.887 -1.042 -1.434
H 2.354 0.521 -1.217
H 3.879 -0.263 -2.997
Cl 0.538 -0.036 1.559
N -0.843 4.372 0.190
C -4.566 1.606 0.575
H 3.084 -3.651 -2.166
H -1.578 -2.106 -1.330
C -2.578 0.222 1.062
N -3.877 0.717 1.494
C 3.159 -0.951 -2.549
H -1.371 4.967 0.814
C -1.402 -1.408 -0.510
H -1.394 4.148 -0.626
H -2.107 -0.232 1.935
H -2.670 2.560 2.780
H -3.419 0.417 3.469
H -0.829 0.185 -1.847
H 5.811 -1.367 1.258
C 3.841 -1.766 -1.483
SMILES: CN(CO)[C@H]1CC[C@H](CCCc2ccccc2)[C@@]2(Cl)S[C@@H](N)O[C@H]12

27
C10H13N3O
H -1.471 2.420 1.039
N 2.486 -0.536 1.723
H 1.171 -2.168 2.165
H -0.877 -0.933 1.986
N -1.310 1.607 1.622
C -1.921 -0.608 -1.902
H 3.226 -1.044 1.260
H 1.762 1.137 1.273
C -0.454 0.475 -0.313
C -1.651 -0.181 -0.612
N -1.472 -1.190 -5.331
O 0.988 1.723 1.185
C -1.257 -0.825 -4.253
C -0.158 0.893 1.124
C 0.465 0.707 -1.332
H 0.192 -0.006 3.031
H -2.376 -0.340 0.173
C -0.987 -0.379 -2.916
H -1.094 1.954 2.549
C 0.205 0.284 -2.630
H -2.847 -1.115 -2.133
C 1.204 -1.242 1.585
C 0.043 -0.351 2.003
H 1.091 -1.516 0.535
H 2.744 -0.467 2.699
H 0.917 0.467 -3.421
H 1.380 1.233 -1.106
SMILES: N#Cc1ccc([C@](N)(O)CCN)cc1

38
C16H18ClNOS
C -0.077 -0.982 -0.176
Cl 2.480 1.422 0.281
C 0.109 0.901 1.550
S 0.692 1.133 3.259
C -0.339 -2.894 -1.783
H -0.209 -1.171 1.965
H 2.317 3.339 2.354
C 0.084 -2.486 -0.399
H -1.120 -0.705 -0.357
C 0.761 1.868 0.559
C 0.566 -2.855 -2.843
H -0.354 3.648 0.907
H 0.524 -0.452 -0.917
H 1.128 -2.760 -0.234
C 0.164 -3.182 -4.133
C 0.348 -0.580 1.231
O -2.008 1.978 1.043
H 0.884 3.168 4.400
C 1.271 3.650 2.318
C 0.692 3.343 0.935
C -2.064 -3.595 -3.330
H -1.467 -3.810 -5.382
H 0.878 -3.150 -4.944
N 1.157 6.230 2.772
H -2.368 -3.307 -1.226
C -1.657 -3.267 -2.042
H 1.405 -0.803 1.382
H -0.509 -3.026 0.342
H -1.902 0.380 2.269
C 1.220 5.094 2.564
H -0.558 3.198 3.382
C -1.154 -3.553 -4.380
H 1.594 -2.570 -2.655
H 0.273 1.741 -0.405
C 0.496 2.919 3.414
H -3.089 -3.888 -3.513
C -1.395 1.110 1.614
H 1.228 3.913 0.178
SMILES: N#C[C@H]1CS[C@](C=O)(CCCc2ccccc2)[C@H](Cl)C1

38
C16H18ClNOS
C -4.261 -1.274 -0.956
H -4.304 -1.820 2.384
H 1.347 -1.315 -1.202
N 6.267 -1.918 0.414
O 3.002 2.321 0.055
H -0.633 -0.278 -0.436
H 3.522 -0.909 2.382
C 3.409 -0.679 -1.085
C -4.521 -1.914 0.250
C -3.577 -0.061 -0.968
C 1.319 0.601 -0.256
H 3.149 -2.266 0.354
C 5.139 -1.672 0.344
H -4.591 -1.714 -1.886
C -2.373 1.820 0.211
C 3.714 -1.336 0.267
C -3.146 0.528 0.218
C 1.926 -0.394 -1.258
C -0.194 0.722 -0.461
C 3.336 -0.418 1.428
H -0.403 2.597 0.592
H 3.726 -1.339 -1.891
C -3.416 -0.123 1.423
H -3.379 0.434 -1.910
C 1.962 1.975 -0.445
H -5.054 -2.854 0.263
H 1.405 2.650 -1.117
H -2.810 2.512 0.933
H 3.905 0.507 1.387
H -0.810 1.193 1.553
C -0.894 1.621 0.553
H -2.458 2.288 -0.772
C -4.098 -1.333 1.441
H -3.094 0.326 2.355
S 1.570 -0.060 1.424
H 3.978 0.247 -1.174
H -0.361 1.115 -1.467
Cl 1.699 0.218 -2.943
SMILES: N#C[C@H]1CS[C@](C=O)(CCCc2ccccc2)[C@@H](Cl)C1

38
C16H18ClNOS
C 0.440 -2.468 -0.116
H 1.371 0.420 -1.266
S -1.785 -1.419 1.215
C -2.537 -2.874 0.460
H 2.380 -0.459 -0.125
H -1.515 0.250 -1.138
C -1.567 -4.053 0.381
H 0.338 -4.564 -0.498
H -2.892 -2.637 -0.544
H 0.091 4.701 -2.526
H 3.213 1.803 -0.309
O -1.073 -1.377 -2.246
H -0.629 5.017 1.682
H 1.629 2.820 -2.121
H -0.261 0.857 0.658
H -0.715 -3.570 -1.504
C 0.731 3.474 1.072
C -0.376 4.981 -0.449
H 1.154 -2.283 -0.917
H -1.050 5.807 -0.626
N -1.034 -4.978 2.777
C -1.033 -0.740 -1.220
C -1.233 -4.545 1.723
C 1.376 2.840 0.012
H 0.707 -0.219 1.653
C 1.643 0.340 -0.209
C 1.131 3.297 -1.285
C 2.281 1.659 0.238
C -0.349 -3.720 -0.488
H 0.912 3.133 2.083
C -0.383 -1.191 0.076
C -0.139 4.538 0.847
H -2.088 -4.877 -0.113
C 0.414 -0.003 0.625
C 0.264 4.358 -1.516
H 2.539 1.593 1.297
H -3.396 -3.116 1.082
Cl 1.441 -2.797 1.336
SMILES: N#C[C@H]1CS[C@@](C=O)(CCCc2ccccc2)[C@@H](Cl)C1